Distorted molecules: computed positions (Å) and forces (eV/Å, ±0.009); atoms in the order of the SMILES, hydrogens last

C=C(C)/C=N\C(=O)CC#CC

Energy above the relaxed shape: 1.27 eV

| atom | x (Å) | y (Å) | z (Å) | Fx (eV/Å) | Fy (eV/Å) | Fz (eV/Å) |
| --- | --- | --- | --- | --- | --- | --- |
| C1 | 0.63 | -2.32 | -1.53 | -0.89 | -6.50 | -2.46 |
| C2 | 0.86 | -1.18 | -1.04 | 0.51 | 6.76 | 0.29 |
| C3 | 0.60 | 0.15 | -1.87 | -0.77 | -0.32 | 2.75 |
| C4 | 1.42 | -1.04 | 0.29 | 1.14 | -2.64 | 1.04 |
| N5 | 1.72 | -0.03 | 0.97 | -0.06 | 0.62 | 0.30 |
| C6 | 1.63 | 1.32 | 0.66 | 1.27 | 0.15 | -0.75 |
| O7 | 2.51 | 1.89 | 0.03 | -0.64 | -0.35 | 0.42 |
| C8 | 0.51 | 2.08 | 1.30 | -2.08 | -3.95 | 1.39 |
| C9 | -0.80 | 1.28 | 1.25 | 6.78 | 4.64 | 0.16 |
| C10 | -1.77 | 0.66 | 1.26 | -5.37 | -3.32 | -0.87 |
| C11 | -2.99 | -0.12 | 1.09 | -0.78 | -1.82 | 0.26 |
| H12 | 0.24 | -2.57 | -2.55 | 0.30 | 0.85 | 0.88 |
| H13 | 0.86 | -3.26 | -0.99 | -0.19 | 0.92 | -0.04 |
| H14 | 1.50 | 0.74 | -2.04 | -0.13 | -0.31 | 0.03 |
| H15 | -0.14 | 0.81 | -1.26 | 1.17 | -1.08 | -1.20 |
| H16 | 0.15 | -0.17 | -2.78 | -0.37 | 0.11 | -0.81 |
| H17 | 1.73 | -2.06 | 0.77 | -0.74 | 1.73 | -0.70 |
| H18 | 0.72 | 2.24 | 2.34 | 0.38 | -0.26 | 0.74 |
| H19 | 0.46 | 3.01 | 0.93 | -0.45 | 2.97 | -1.81 |
| H20 | -3.90 | 0.48 | 1.16 | 0.04 | 0.38 | 0.31 |
| H21 | -3.05 | -0.88 | 1.95 | -0.03 | 0.89 | -1.62 |
| H22 | -3.15 | -0.62 | 0.06 | 0.90 | 0.54 | 1.69 |

C(=C\Cc1ccccc1)/C=N/[C@H]1CO1

Energy above the relaxed shape: 2.48 eV

| atom | x (Å) | y (Å) | z (Å) | Fx (eV/Å) | Fy (eV/Å) | Fz (eV/Å) |
| --- | --- | --- | --- | --- | --- | --- |
| C1 | 0.24 | 0.07 | -0.84 | -3.30 | -5.48 | -0.99 |
| C2 | -0.39 | -1.27 | -1.25 | 4.42 | 8.45 | 1.81 |
| C3 | -1.22 | -1.95 | -0.38 | -2.48 | -3.95 | 3.43 |
| C4 | -1.54 | -1.39 | 1.04 | 1.55 | 0.04 | -2.86 |
| C5 | -2.56 | -0.48 | 1.12 | -0.09 | 1.05 | 2.32 |
| C6 | -2.78 | 0.15 | 2.36 | -2.06 | 1.87 | 0.17 |
| C7 | -2.03 | -0.10 | 3.50 | 0.54 | -1.67 | 0.60 |
| C8 | -1.02 | -1.10 | 3.35 | 0.37 | 1.15 | -0.31 |
| C9 | -0.67 | -1.64 | 2.09 | -2.68 | 1.09 | 1.66 |
| C10 | 1.06 | 0.72 | -1.76 | 2.12 | 1.37 | -0.99 |
| N11 | 1.63 | 1.85 | -1.48 | 0.03 | -0.71 | -0.33 |
| C12 | 2.53 | 2.42 | -2.46 | -3.33 | 3.73 | 3.51 |
| C13 | 3.90 | 2.11 | -2.56 | 0.21 | -6.15 | 2.96 |
| O14 | 2.93 | 1.76 | -3.53 | 0.27 | -1.02 | -3.58 |
| H15 | 0.05 | 0.54 | 0.10 | -0.18 | -0.16 | 0.16 |
| H16 | -0.07 | -1.60 | -2.19 | 0.18 | -0.83 | -1.47 |
| H17 | -2.22 | -2.09 | -0.81 | 0.28 | -0.41 | -0.22 |
| H18 | -0.78 | -3.00 | -0.18 | -0.82 | 1.23 | -0.54 |
| H19 | -3.16 | -0.14 | 0.32 | -0.27 | -0.27 | -0.82 |
| H20 | -3.62 | 0.93 | 2.47 | 1.34 | -1.30 | -0.43 |
| H21 | -2.30 | 0.32 | 4.52 | 0.51 | -0.47 | -1.64 |
| H22 | -0.40 | -1.33 | 4.19 | 0.18 | -0.19 | 0.42 |
| H23 | 0.10 | -2.35 | 1.99 | 1.20 | -0.87 | -0.11 |
| H24 | 1.30 | 0.18 | -2.69 | -0.08 | 0.17 | -0.15 |
| H25 | 2.26 | 3.54 | -2.51 | 0.29 | -1.52 | -0.60 |
| H26 | 4.20 | 1.09 | -1.99 | -0.32 | 2.69 | -1.06 |
| H27 | 4.67 | 2.72 | -2.80 | 2.14 | 2.17 | -0.94 |

CS(=O)(=O)[C@H]1C=CC2=CC=C[C@H]21

Energy above the relaxed shape: 9.07 eV

| atom | x (Å) | y (Å) | z (Å) | Fx (eV/Å) | Fy (eV/Å) | Fz (eV/Å) |
| --- | --- | --- | --- | --- | --- | --- |
| C1 | 1.85 | -0.22 | 0.64 | 2.15 | 6.61 | 6.68 |
| S2 | 1.53 | 1.26 | -0.25 | -0.03 | 0.16 | -1.92 |
| O3 | 1.25 | 2.44 | 0.59 | 1.27 | -1.94 | -1.14 |
| O4 | 2.58 | 1.20 | -1.34 | -2.63 | 0.97 | 2.52 |
| C5 | -0.15 | 0.84 | -1.02 | 12.15 | 6.19 | -11.33 |
| C6 | 0.20 | -0.36 | -1.87 | 4.82 | 4.56 | -6.11 |
| C7 | -0.37 | -1.37 | -1.39 | -3.60 | -8.33 | 0.15 |
| C8 | -1.18 | -1.02 | -0.24 | 4.09 | 0.12 | -11.51 |
| C9 | -1.40 | -1.42 | 0.87 | -3.41 | -13.34 | 9.92 |
| C10 | -1.73 | -0.51 | 1.75 | 0.64 | 11.56 | 5.30 |
| C11 | -1.21 | 0.86 | 1.15 | -3.50 | -3.20 | 1.63 |
| C12 | -1.07 | 0.34 | -0.33 | -12.83 | 4.97 | 9.44 |
| H13 | 1.19 | -0.32 | 1.48 | -0.99 | 0.09 | -0.04 |
| H14 | 1.96 | -1.07 | 0.19 | 1.17 | -4.31 | -3.11 |
| H15 | 2.81 | 0.23 | 1.36 | -1.94 | -1.69 | -2.40 |
| H16 | -0.13 | 1.84 | -1.83 | -0.87 | -2.55 | 2.55 |
| H17 | 0.87 | -0.30 | -2.88 | -1.73 | -0.24 | 2.81 |
| H18 | -0.50 | -2.41 | -1.86 | 0.86 | 1.51 | 0.67 |
| H19 | -1.57 | -2.64 | 1.42 | 0.86 | 3.34 | -2.48 |
| H20 | -2.05 | -0.40 | 2.84 | 0.38 | -1.24 | -1.80 |
| H21 | -1.41 | 1.93 | 1.56 | 0.44 | -2.25 | -0.96 |
| H22 | -2.22 | 0.76 | -0.75 | 2.72 | -1.01 | 1.12 |

C=CC[C@H]1CN1C(=O)OC

Energy above the relaxed shape: 8.16 eV

| atom | x (Å) | y (Å) | z (Å) | Fx (eV/Å) | Fy (eV/Å) | Fz (eV/Å) |
| --- | --- | --- | --- | --- | --- | --- |
| C1 | 1.08 | -1.47 | -2.90 | 2.75 | -0.94 | 2.30 |
| C2 | 0.91 | -0.46 | -2.02 | 0.04 | 0.99 | -0.38 |
| C3 | 1.81 | -0.18 | -0.88 | 0.96 | 1.59 | 2.94 |
| C4 | 1.05 | -0.08 | 0.45 | 2.36 | -13.99 | -2.98 |
| C5 | 1.24 | 0.67 | 1.73 | 18.07 | 0.35 | 4.73 |
| N6 | 0.58 | 0.98 | 0.81 | -21.27 | 15.93 | -6.27 |
| C7 | -0.94 | 0.94 | 1.43 | -0.84 | -0.14 | 0.88 |
| O8 | -1.45 | 1.12 | 2.53 | 2.90 | 1.54 | 0.00 |
| O9 | -1.67 | 0.35 | 0.60 | -2.74 | -2.09 | -5.68 |
| C10 | -3.20 | 0.31 | 0.68 | 2.16 | -0.49 | 5.50 |
| H11 | 0.36 | -1.55 | -3.71 | 0.64 | -0.68 | -0.03 |
| H12 | 2.12 | -2.20 | -2.56 | -3.56 | 1.94 | -1.80 |
| H13 | 0.12 | 0.31 | -2.14 | 0.46 | -0.90 | -0.08 |
| H14 | 2.25 | 0.90 | -0.74 | -0.15 | -1.62 | -1.61 |
| H15 | 2.59 | -0.91 | -0.65 | 0.01 | 0.14 | -0.90 |
| H16 | 0.45 | -1.05 | 0.74 | 1.17 | 1.51 | -0.84 |
| H17 | 1.04 | 0.31 | 2.57 | -2.29 | -3.23 | 7.06 |
| H18 | 2.21 | 1.30 | 1.70 | -0.74 | -1.13 | 1.20 |
| H19 | -3.35 | 1.33 | 1.18 | -0.87 | -1.14 | -1.75 |
| H20 | -3.40 | -0.37 | 1.66 | 0.33 | 1.22 | -2.27 |
| H21 | -3.67 | -0.20 | -0.17 | 0.60 | 1.12 | -0.04 |

N/C=C/OC(F)(F)F

Energy above the relaxed shape: 0.13 eV

| atom | x (Å) | y (Å) | z (Å) | Fx (eV/Å) | Fy (eV/Å) | Fz (eV/Å) |
| --- | --- | --- | --- | --- | --- | --- |
| N1 | -0.51 | 1.16 | -2.06 | -0.87 | 0.67 | 0.71 |
| C2 | -0.31 | 0.96 | -0.68 | -1.02 | 1.33 | -1.67 |
| C3 | 0.49 | 0.08 | -0.15 | 0.97 | -1.00 | 0.92 |
| O4 | 0.53 | -0.01 | 1.24 | 0.50 | 0.22 | 0.06 |
| C5 | 0.14 | -1.18 | 1.74 | -1.03 | -0.74 | -0.30 |
| F6 | 0.27 | -1.17 | 3.03 | 0.39 | 0.26 | 0.94 |
| F7 | 0.83 | -2.24 | 1.27 | -0.31 | 0.44 | -0.18 |
| F8 | -1.17 | -1.39 | 1.49 | 0.48 | -0.25 | -0.26 |
| H9 | 0.15 | 0.78 | -2.67 | 1.06 | -0.89 | -0.59 |
| H10 | -0.65 | 2.12 | -2.34 | -0.20 | 0.11 | 0.31 |
| H11 | -0.93 | 1.56 | -0.06 | -0.27 | 0.21 | 0.32 |
| H12 | 1.17 | -0.54 | -0.68 | 0.30 | -0.36 | -0.26 |

CN(C)/C=C\[C@H](O)CCl

Energy above the relaxed shape: 9.07 eV

| atom | x (Å) | y (Å) | z (Å) | Fx (eV/Å) | Fy (eV/Å) | Fz (eV/Å) |
| --- | --- | --- | --- | --- | --- | --- |
| C1 | -0.57 | 2.14 | 0.25 | -1.01 | -12.84 | 16.71 |
| N2 | -1.10 | 0.61 | -0.05 | 3.14 | 0.41 | 3.01 |
| C3 | -2.52 | 0.43 | -0.30 | 6.68 | 26.52 | 0.21 |
| C4 | -0.31 | 0.08 | -1.05 | 2.95 | 2.98 | -4.92 |
| C5 | 0.78 | -0.74 | -1.15 | -2.21 | -1.36 | 1.98 |
| C6 | 1.02 | -1.60 | 0.12 | -1.17 | -0.33 | 0.57 |
| O7 | 0.12 | -1.41 | 1.38 | -0.46 | 2.37 | -4.98 |
| C8 | 2.34 | -1.20 | 0.62 | 2.89 | -7.38 | 2.10 |
| Cl9 | 2.55 | 0.36 | 1.09 | 0.47 | 2.69 | 0.73 |
| H10 | -1.49 | 2.30 | 1.28 | 2.89 | 0.32 | -3.21 |
| H11 | 0.42 | 2.01 | 0.83 | -1.63 | 0.51 | -1.69 |
| H12 | -0.71 | 2.65 | -0.43 | -2.12 | 9.32 | -11.90 |
| H13 | -2.63 | -0.35 | -0.40 | -4.67 | -24.76 | -3.17 |
| H14 | -2.54 | 1.09 | -1.21 | -1.60 | -1.08 | 0.12 |
| H15 | -2.91 | 1.00 | 0.46 | -2.04 | 0.48 | 1.87 |
| H16 | -0.23 | 0.86 | -1.90 | -0.77 | -1.29 | 0.17 |
| H17 | 1.37 | -0.97 | -2.11 | -1.14 | 0.75 | 1.78 |
| H18 | 0.98 | -2.69 | -0.18 | 0.24 | 0.86 | 0.56 |
| H19 | -0.43 | -0.55 | 0.93 | 0.85 | -2.08 | 2.14 |
| H20 | 2.55 | -2.05 | 1.57 | -0.69 | 2.76 | -1.98 |
| H21 | 3.16 | -1.63 | -0.01 | -0.60 | 1.16 | -0.11 |